A distorted molecule, calculated positions (pm) and forces (nN, ±0.014). Atoms in the order of the SMILES, hydrogens last

**CO[C@@](O)(CCO)c1ccc(N)cc1**

Energy above the relaxed shape: 89 zJ

{"atoms": ["C", "O", "C", "O", "C", "C", "O", "C", "C", "C", "C", "N", "C", "C", "H", "H", "H", "H", "H", "H", "H", "H", "H", "H", "H", "H", "H", "H", "H"],
 "positions": [[179.4, -88.6, 173.1], [162.9, -110.6, 35.1], [99.6, 3.1, -33.6], [169.5, 118.5, -14.7], [101.8, -41.2, -179.8], [242.3, -74.2, -231.4], [324.7, 32.7, -226.2], [-40.3, 21.9, 18.3], [-122.9, -86.7, 41.6], [-250.9, -73.5, 79.1], [-305.1, 58.6, 101.2], [-440.8, 77.8, 137.5], [-221.3, 167.6, 78.5], [-90.8, 151.7, 37.4], [236.3, 1.6, 194.7], [228.2, -177.0, 214.9], [82.8, -76.9, 222.4], [250.7, 118.2, -67.7], [37.1, -119.6, -191.7], [61.2, 42.2, -239.4], [279.4, -164.5, -175.4], [229.4, -108.5, -338.8], [415.2, 8.5, -241.9], [-81.9, -189.7, 25.9], [-315.6, -156.3, 97.0], [-454.3, 162.3, 182.7], [-480.1, 2.1, 187.8], [-261.3, 266.8, 95.3], [-29.6, 235.8, 20.4]],
 "forces": [[-0.418, -0.223, 0.671], [-0.364, 1.245, -0.714], [0.613, -2.925, 0.096], [1.119, 1.758, 0.588], [2.686, 4.434, 0.008], [-3.093, -5.878, -1.765], [1.742, 3.711, 0.911], [0.302, 2.158, -0.219], [3.035, -3.064, -1.375], [-3.892, 3.826, 1.59], [0.331, -1.898, -0.406], [2.344, -2.054, -2.403], [-1.393, 0.164, 0.57], [-0.174, -2.625, -0.034], [0.377, -0.047, -0.15], [0.076, 0.321, -0.233], [-0.164, -0.085, 0.107], [-0.541, -0.428, -0.018], [-2.205, -3.562, -0.578], [0.195, -0.27, 0.316], [-0.182, 1.495, -0.508], [0.167, 0.43, 1.516], [0.438, -0.338, -0.134], [-0.493, 1.693, 0.286], [-0.353, -0.943, 0.034], [-0.681, 2.777, 1.541], [-0.456, -0.907, 0.613], [0.039, 0.159, -0.072], [0.942, 1.076, -0.243]]}

Bond to hydrogen, length, relaxed length, force on H away from its neighbour:
C1–H15 108.8 108.9 0.128
C1–H16 109.3 108.6 -0.315
C1–H17 109.1 109.2 0.184
O4–H18 97.0 96.7 -0.442
C5–H19 102.3 108.9 4.190
C5–H20 110.3 109.1 -0.447
C6–H21 112.5 108.9 -1.512
C6–H22 113.5 109.3 -1.584
O7–H23 95.0 95.7 0.526
C9–H24 112.0 108.3 -1.778
C10–H25 106.6 108.3 0.952
N12–H26 96.8 100.7 3.239
N12–H27 99.0 100.7 1.186
C13–H28 108.3 108.3 0.120
C14–H29 105.4 108.0 1.445